# Geometry (calculated, isolated molecules, Å, at the energy minimum)

24
C10H13Br
C -0.99 -2.16 -1.44
H -1.24 1.65 -0.93
H -0.41 2.39 0.95
C -1.99 -0.05 -1.98
H 0.85 2.41 -0.30
H 2.27 -0.98 0.60
C 0.16 -0.01 2.08
C -0.16 -1.53 -0.52
C -0.23 -0.14 -0.31
C 0.59 2.04 0.69
C 0.68 0.51 0.73
C -1.91 -1.42 -2.18
C -1.16 0.58 -1.06
H -0.87 0.31 2.24
Br 1.16 0.64 3.63
H -2.55 -1.90 -2.90
H -2.70 0.54 -2.55
H -0.91 -3.23 -1.58
H 0.22 -1.09 2.14
H 2.78 0.59 1.23
C 2.13 0.10 0.50
H 0.54 -2.12 0.04
H 2.44 0.39 -0.50
H 1.29 2.46 1.41
SMILES: CC(C)(CBr)c1ccccc1

31
C13H12ClN3O2
H -2.51 1.18 1.42
C 0.25 -4.13 -1.56
C -0.09 2.08 2.26
C -0.30 -0.46 -0.68
C 0.00 2.87 0.02
H -0.84 -0.65 1.35
H 2.62 -3.83 0.64
H -1.14 -2.64 -2.24
C 0.23 -1.87 -0.76
C 1.30 -2.24 0.05
C -1.32 -0.30 0.44
C 1.78 -3.54 0.01
N 0.96 2.81 2.64
H -0.16 -4.91 -2.20
C -0.62 2.06 0.97
H 1.60 4.27 -0.32
O -0.24 0.59 -2.76
H -0.36 2.89 -1.00
C -1.77 1.16 0.63
C 1.10 3.64 0.40
O -2.06 -0.46 -2.23
Cl 2.05 -1.11 1.12
C -0.30 -2.85 -1.59
H 2.39 4.15 2.04
H 0.52 0.24 -0.57
H -2.17 -0.94 0.24
C 1.54 3.57 1.71
N -0.92 -0.08 -2.00
H -0.55 1.47 3.03
H -2.26 1.51 -0.28
N 1.27 -4.48 -0.78
SMILES: O=[N+]([O-])[C@@H](CCc1cccnc1)c1ccncc1Cl

12
C3H5NO3
C -0.76 -0.78 -0.38
H 0.78 -1.27 1.02
H -1.23 1.06 0.59
H 1.18 -1.64 -0.67
N 1.70 0.84 1.18
C -1.37 0.59 -0.38
O 1.42 0.32 -0.13
C 0.71 -0.91 -0.01
H -0.87 1.22 -1.11
O 2.25 1.86 1.11
H -2.43 0.51 -0.61
O -1.38 -1.79 -0.62
SMILES: CC(=O)CON=O

31
C9H13N3O4S2
H 1.39 -1.85 0.97
H 0.57 1.51 -3.93
H -1.01 0.72 -3.96
C -0.57 -0.11 -0.22
S 2.21 -0.48 -2.47
C 1.53 0.72 2.82
H -0.06 -1.19 -2.66
H 2.30 -1.38 -3.46
C 0.06 0.55 -3.90
H 1.56 -2.07 -0.69
H 2.20 1.56 3.03
H -2.18 1.22 2.48
O 0.35 0.93 3.39
O -1.22 -2.21 1.17
H -2.36 -0.46 1.99
H -1.16 -0.18 4.15
O 1.85 -0.24 2.17
N 0.10 1.84 -1.47
H -1.13 2.80 1.36
N 1.00 -2.28 0.14
N -0.26 2.64 -0.47
C -1.01 0.72 0.81
H -0.18 -1.03 2.95
S -0.56 -1.90 -0.05
C -0.66 -0.09 3.19
C -0.05 0.52 -1.38
C -1.65 0.34 2.12
H 0.36 -0.04 -4.77
O -1.00 -2.46 -1.28
C -0.82 2.10 0.60
C 0.40 -0.21 -2.63
SMILES: C[C@@H](S)c1nncc(CCOC=O)c1S(N)(=O)=O